Geometry (calculated, isolated molecules, Å, at the energy minimum)

20
C6H11NOS
O 2.102 1.192 0.315
H -2.135 -1.445 -1.736
C 1.296 1.797 1.288
C -0.276 -1.566 -0.859
C 1.720 -0.150 0.031
S -0.425 2.086 0.770
H 1.764 -0.749 0.950
H 0.018 -2.292 -0.096
H 0.299 0.426 -1.447
C 0.325 -0.200 -0.551
C -2.017 -0.016 -0.259
H 1.275 1.185 2.196
N -1.741 -1.360 -0.813
H 2.467 -0.527 -0.664
H -2.239 0.720 -1.037
H -2.854 -0.047 0.437
C -0.710 0.344 0.425
H 0.035 -1.957 -1.827
H -0.634 -0.209 1.367
H 1.727 2.768 1.508
SMILES: C1OC[C@H]2CNC[C@@H]2S1

42
C13H25FNPS
H 1.330 -1.356 2.230
H -1.553 2.648 0.203
C 0.243 2.003 -0.808
H 1.748 1.069 3.329
C 0.795 0.259 0.899
H -2.909 -0.015 -2.695
H 1.323 -3.615 -3.238
H 0.541 -0.147 3.753
H 1.091 2.894 1.700
H -3.674 -0.263 -0.119
H -2.225 1.530 -2.163
P -1.425 -0.405 -0.849
C 0.056 2.539 1.635
H 1.804 0.696 0.857
C 0.676 0.860 3.365
C 0.203 0.499 -0.506
C 2.029 -1.847 0.312
C -0.480 2.836 0.242
H 2.942 -1.250 0.371
C -2.001 0.479 -2.349
S 1.333 -0.227 -1.771
C -2.754 0.140 0.311
N 0.635 -2.943 -1.389
H 1.298 2.298 -0.821
H -0.368 -3.971 -2.894
F 2.344 -3.110 0.795
H -1.248 0.399 -3.131
C 1.641 -1.959 -1.154
H 0.034 -1.776 1.123
H -0.987 0.710 2.036
C 0.976 -1.228 1.209
H 0.227 1.550 4.080
H -0.511 3.092 2.386
H -2.875 1.214 0.430
C 0.410 -3.216 -2.798
H -0.344 3.894 0.012
H -2.627 -0.324 1.286
H -0.146 2.205 -1.805
C 0.048 1.050 1.988
H 2.528 -2.235 -1.728
H 0.112 -2.328 -3.368
H -0.238 -2.648 -0.969
SMILES: CN[C@H]1S[C@]2(P(C)C)CCC[C@H](C)[C@H]2C[C@H]1F

42
C13H25FNPS
H -1.839 4.064 0.779
H 0.443 -2.372 -1.525
H -3.018 -2.374 0.961
H -0.569 -0.169 -1.764
H -0.371 2.489 -1.956
H 2.296 -0.560 1.054
H 0.659 -2.153 0.200
H 5.304 1.400 0.776
S 1.203 1.354 0.064
H 2.009 -0.494 -1.971
H -1.298 -2.691 1.004
C 4.276 1.129 1.003
H 0.280 -0.680 1.929
C 1.958 -1.001 -1.006
H -0.147 3.641 0.453
C -2.039 -1.901 0.849
N 3.686 0.485 -0.163
C 2.368 -0.047 0.084
H -2.714 -0.122 1.836
H -2.693 -0.594 -0.692
C 0.605 -1.622 -0.752
C -1.911 -1.350 -0.570
H 4.273 -0.281 -0.467
H -1.829 1.598 -2.456
H -1.876 -1.239 2.900
C -0.404 0.514 0.268
F 2.902 -2.042 -1.045
H 3.728 2.041 1.233
H -3.192 -2.775 -1.559
H -0.509 0.802 2.406
C -1.867 -0.808 1.897
P -1.754 1.807 -0.024
C -2.158 -2.435 -1.611
H -1.976 -2.066 -2.622
H -1.969 3.264 -1.913
C -1.430 2.329 -1.755
C -0.567 -0.028 1.700
H -0.957 3.050 1.916
C -1.089 3.276 0.859
H 4.268 0.493 1.896
C -0.562 -0.627 -0.770
H -1.520 -3.304 -1.448
SMILES: CN[C@H]1S[C@]2(P(C)C)CCC[C@H](C)[C@@H]2C[C@@H]1F